# Geometry, computed (gas phase, Å, at the energy minimum)

## CNC[P@](C)Oc1onnc1C#N, C6H9N4O2P

Rotational constants (GHz): 1.180, 0.485, 0.374

22
C6H9N4O2P
C 2.349 2.186 0.543
N 1.632 1.256 -0.320
C 0.336 0.885 0.222
P -0.473 -0.072 -1.125
C -1.442 1.251 -1.897
O -1.796 -0.735 -0.235
C -1.659 -1.900 0.338
O -2.765 -2.539 0.655
N -2.335 -3.791 1.290
N -1.091 -3.802 1.301
C -0.579 -2.661 0.729
C 0.805 -2.376 0.656
N 1.926 -2.087 0.603
H 1.804 3.128 0.586
H 3.332 2.382 0.123
H 2.471 1.813 1.566
H 2.184 0.413 -0.435
H 0.386 0.286 1.142
H -0.237 1.788 0.440
H -0.725 1.981 -2.273
H -2.019 0.864 -2.734
H -2.104 1.729 -1.176

## CNC[P@](C)c1oc(Br)nc1C(=O)N[C@H]1C[C@H]1[C@@H](O)OC, C12H19BrN3O4P

Rotational constants (GHz): 0.290, 0.140, 0.117

40
C12H19BrN3O4P
C 1.230 -1.906 -2.614
N 0.543 -0.941 -1.771
C -0.718 -0.490 -2.329
P -2.107 -1.690 -2.038
C -3.506 -0.506 -2.165
C -2.006 -1.892 -0.229
O -2.205 -3.201 0.189
C -1.982 -3.186 1.508
Br -2.175 -4.784 2.413
N -1.658 -2.045 2.004
C -1.681 -1.197 0.898
C -1.301 0.221 1.051
O -1.512 1.067 0.185
N -0.669 0.487 2.211
C -0.207 1.797 2.550
C 1.096 1.889 3.283
C 1.009 2.363 1.864
C 1.689 1.592 0.774
O 1.107 1.868 -0.483
O 3.022 1.980 0.741
C 3.776 1.239 -0.202
H 1.392 -1.545 -3.639
H 2.194 -2.153 -2.175
H 0.644 -2.823 -2.674
H 1.122 -0.127 -1.607
H -0.682 -0.356 -3.421
H -0.989 0.461 -1.879
H -3.356 0.356 -1.516
H -4.437 -1.009 -1.912
H -3.572 -0.175 -3.202
H -0.608 -0.263 2.880
H -0.988 2.501 2.801
H 1.623 0.959 3.449
H 1.191 2.619 4.071
H 0.998 3.430 1.690
H 1.632 0.509 0.970
H 0.147 1.794 -0.366
H 4.815 1.520 -0.064
H 3.663 0.165 -0.025
H 3.466 1.469 -1.221

## CNC[P@](C)c1oc(Br)nc1C(=O)N[C@H]1C[C@@H]1[C@H](O)OC, C12H19BrN3O4P

Rotational constants (GHz): 0.327, 0.107, 0.085

40
C12H19BrN3O4P
C 3.092 -4.964 -1.155
N 2.462 -3.755 -0.643
C 3.444 -2.752 -0.273
P 2.754 -1.113 0.224
C 1.379 -1.648 1.315
C 1.858 -0.747 -1.318
O 2.327 -1.304 -2.488
C 1.549 -0.781 -3.454
Br 1.898 -1.325 -5.185
N 0.647 0.042 -3.059
C 0.842 0.087 -1.677
C 0.055 0.985 -0.818
O 0.295 1.104 0.381
N -0.929 1.650 -1.461
C -1.728 2.600 -0.761
C -3.225 2.564 -0.876
C -2.549 2.085 0.374
C -2.523 2.859 1.655
O -1.240 2.847 2.222
O -3.471 2.277 2.504
C -3.588 2.972 3.731
H 2.332 -5.721 -1.336
H 3.849 -5.382 -0.480
H 3.576 -4.738 -2.105
H 1.904 -3.989 0.167
H 4.095 -2.569 -1.131
H 4.102 -3.066 0.551
H 0.860 -0.766 1.676
H 0.670 -2.300 0.807
H 1.822 -2.171 2.163
H -0.985 1.546 -2.461
H -1.271 3.572 -0.618
H -3.665 1.814 -1.515
H -3.736 3.515 -0.854
H -2.521 1.013 0.520
H -2.791 3.913 1.494
H -0.697 2.209 1.736
H -2.653 2.944 4.288
H -4.371 2.480 4.300
H -3.870 4.016 3.559

## CNC[P@](CC(F)(F)F)[C@H]1[C@H](CO)CCC[C@H]2CCN[C@H](O)[C@H]21, C15H28F3N2O2P

Rotational constants (GHz): 0.316, 0.195, 0.157

51
C15H28F3N2O2P
C -2.302 -2.312 2.874
N -2.401 -1.415 1.725
C -1.905 -0.072 2.020
P -0.040 0.008 2.007
C -0.055 1.699 2.797
C 1.277 2.309 3.122
F 1.994 2.584 2.021
F 1.124 3.469 3.779
F 2.027 1.519 3.896
C 0.393 0.454 0.225
C 1.857 0.092 -0.172
C 2.727 -0.510 0.928
O 2.488 -1.894 1.104
C 2.557 1.254 -0.876
C 1.722 1.908 -1.986
C 0.805 0.962 -2.773
C -0.575 0.757 -2.128
C -1.600 0.167 -3.105
C -1.439 -1.334 -3.285
N -1.547 -1.983 -1.979
C -0.442 -1.571 -1.123
O -0.423 -2.337 0.051
C -0.598 -0.075 -0.831
H -2.735 -3.276 2.616
H -2.808 -1.917 3.761
H -1.251 -2.462 3.118
H -3.362 -1.359 1.416
H -2.335 0.637 1.311
H -2.209 0.250 3.025
H -0.603 2.421 2.188
H -0.576 1.595 3.749
H 0.304 1.545 0.205
H 1.806 -0.709 -0.905
H 3.774 -0.425 0.636
H 2.614 0.029 1.875
H 1.536 -2.047 1.103
H 2.857 2.015 -0.154
H 3.477 0.857 -1.312
H 2.408 2.398 -2.679
H 1.105 2.708 -1.569
H 1.308 0.009 -2.958
H 0.628 1.402 -3.757
H -0.925 1.761 -1.861
H -2.604 0.350 -2.718
H -1.521 0.669 -4.071
H -0.475 -1.548 -3.770
H -2.225 -1.721 -3.932
H -1.482 -2.989 -2.086
H 0.512 -1.777 -1.620
H -1.245 -2.117 0.549
H -1.619 0.020 -0.453

## CNC[P@](CC(F)(F)F)[C@H]1[C@H](CO)CCC[C@@H]2CCN[C@H](O)[C@H]21, C15H28F3N2O2P

Rotational constants (GHz): 0.282, 0.181, 0.158

51
C15H28F3N2O2P
C 0.280 3.078 -2.263
N 1.145 2.892 -1.105
C 2.050 1.748 -1.206
P 1.327 0.031 -1.012
C 0.852 -0.296 -2.789
C 1.979 -0.938 -3.553
F 1.650 -1.104 -4.843
F 3.103 -0.203 -3.535
F 2.291 -2.144 -3.071
C -0.328 0.359 -0.165
C -1.472 -0.434 -0.814
C -2.827 -0.010 -0.270
O -3.812 -0.588 -1.120
C -1.267 -1.953 -0.792
C -1.715 -2.676 0.473
C -1.251 -2.091 1.813
C 0.039 -1.257 1.862
C 0.503 -1.277 3.323
C 1.617 -0.291 3.614
N 1.254 1.072 3.261
C 0.919 1.170 1.862
O 0.514 2.498 1.649
C -0.174 0.192 1.369
H -0.476 2.295 -2.292
H -0.234 4.032 -2.174
H 0.829 3.059 -3.212
H 1.709 3.724 -0.984
H 2.795 1.855 -0.418
H 2.593 1.727 -2.159
H 0.033 -1.009 -2.829
H 0.554 0.597 -3.335
H -0.557 1.415 -0.326
H -1.512 -0.124 -1.862
H -2.895 1.083 -0.287
H -2.971 -0.341 0.759
H -4.679 -0.368 -0.775
H -0.207 -2.168 -0.957
H -1.805 -2.392 -1.633
H -1.361 -3.705 0.393
H -2.805 -2.735 0.477
H -1.129 -2.924 2.510
H -2.040 -1.471 2.247
H 0.817 -1.728 1.251
H -0.351 -1.031 3.965
H 0.808 -2.294 3.582
H 2.511 -0.554 3.040
H 1.895 -0.317 4.668
H 0.456 1.382 3.806
H 1.853 0.947 1.325
H 0.594 2.705 0.701
H -1.099 0.563 1.830